Conformers of CN(C)c1cccc(S(=O)(=O)Nc2ccccn2)c1 (computed, isolated molecules, atoms numbered as in the SMILES, hydrogens last, ±0.4 kJ/mol)

| conformer | shape | ΔE (kJ/mol) |
| --- | --- | --- |
| 1 | C1-N2-C4-C5 -163°; C7-C8-S9-O10 -154°; C8-S9-N12-C13 60°; S9-N12-C13-C14 53° | 0.00 |
| 2 | C1-N2-C4-C5 -164°; C7-C8-S9-O10 -158°; C8-S9-N12-C13 57°; S9-N12-C13-C14 51° | 0.03 |
| 3 | C1-N2-C4-C5 165°; C7-C8-S9-O10 -162°; C8-S9-N12-C13 57°; S9-N12-C13-C14 47° | 0.70 |
| 4 | C1-N2-C4-C5 17°; C7-C8-S9-O10 156°; C8-S9-N12-C13 57°; S9-N12-C13-C14 45° | 1.28 |